**Computed conformers (gas phase, atoms numbered as in the SMILES, hydrogens last, machine-learned potential, ±0.4 kJ/mol)**

CCOC(=N)CCF

conformer	shape	ΔE (kJ/mol)
1	C1-C2-O3-C4 -179°; C2-O3-C4-N5 -2°; O3-C4-C6-C7 166°; C4-C6-C7-F8 68°	0.00
2	C1-C2-O3-C4 -178°; C2-O3-C4-N5 0°; O3-C4-C6-C7 68°; C4-C6-C7-F8 -179°	0.90
3	C1-C2-O3-C4 -83°; C2-O3-C4-N5 2°; O3-C4-C6-C7 -165°; C4-C6-C7-F8 -68°	1.81
4	C1-C2-O3-C4 -180°; C2-O3-C4-N5 0°; O3-C4-C6-C7 -122°; C4-C6-C7-F8 -69°	2.54
5	C1-C2-O3-C4 -83°; C2-O3-C4-N5 -1°; O3-C4-C6-C7 122°; C4-C6-C7-F8 68°	4.33

18
CCOC(=N)CCF conformer 1, 0.00 kJ/mol
C -0.888 2.947 0.604
C -0.195 1.933 -0.268
O -0.322 0.661 0.382
C 0.258 -0.378 -0.247
N 0.841 -0.232 -1.363
C 0.086 -1.626 0.578
C 0.400 -2.907 -0.149
F 1.760 -2.984 -0.430
H -0.820 3.933 0.147
H -0.425 2.991 1.588
H -1.940 2.696 0.728
H -0.643 1.867 -1.259
H 0.863 2.156 -0.401
H 1.251 -1.108 -1.667
H 0.710 -1.545 1.470
H -0.949 -1.663 0.923
H -0.132 -2.969 -1.099
H 0.145 -3.770 0.463

18
CCOC(=N)CCF conformer 2, 0.90 kJ/mol
C 0.070 -2.047 -1.982
C -0.576 -1.586 -0.700
O 0.188 -0.467 -0.227
C -0.209 0.066 0.942
N -1.204 -0.401 1.578
C 0.661 1.239 1.304
C 0.431 2.394 0.350
F 1.267 3.442 0.701
H 0.079 -1.247 -2.719
H -0.486 -2.889 -2.392
H 1.095 -2.365 -1.803
H -0.575 -2.360 0.065
H -1.607 -1.269 -0.848
H -1.349 0.130 2.429
H 0.444 1.556 2.322
H 1.707 0.940 1.245
H -0.596 2.755 0.408
H 0.660 2.108 -0.674

18
CCOC(=N)CCF conformer 3, 1.81 kJ/mol
C -2.109 -1.754 0.127
C -0.974 -1.686 -0.868
O 0.210 -1.126 -0.276
C 0.288 0.218 -0.237
N -0.652 0.957 -0.658
C 1.618 0.620 0.345
C 1.707 2.060 0.776
F 1.674 2.900 -0.333
H -2.959 -2.270 -0.321
H -2.424 -0.754 0.414
H -1.805 -2.305 1.016
H -0.667 -2.680 -1.185
H -1.247 -1.091 -1.736
H -0.389 1.934 -0.596
H 1.819 -0.020 1.205
H 2.396 0.408 -0.390
H 2.643 2.249 1.297
H 0.873 2.340 1.419

18
CCOC(=N)CCF conformer 4, 2.54 kJ/mol
C 3.040 -0.339 -0.079
C 1.727 -0.207 -0.809
O 0.741 0.161 0.166
C -0.510 0.324 -0.304
N -0.783 0.160 -1.532
C -1.456 0.693 0.810
C -2.609 -0.277 0.946
F -3.455 -0.171 -0.152
H 3.823 -0.629 -0.777
H 2.973 -1.098 0.698
H 3.321 0.605 0.383
H 1.759 0.557 -1.584
H 1.422 -1.140 -1.281
H -1.773 0.315 -1.686
H -0.905 0.714 1.748
H -1.856 1.691 0.631
H -3.199 -0.052 1.832
H -2.260 -1.308 0.990

CCOC(=N)COc1ccccc1

conformer	shape	ΔE (kJ/mol)
1	C1-C2-O3-C4 180°; C2-O3-C4-N5 0°; O3-C4-C6-O7 180°; C4-C6-O7-C8 -180°; C6-O7-C8-C9 -180°	0.00
2	C1-C2-O3-C4 179°; C2-O3-C4-N5 1°; O3-C4-C6-O7 -173°; C4-C6-O7-C8 81°; C6-O7-C8-C9 -9°	0.15
3	C1-C2-O3-C4 82°; C2-O3-C4-N5 -1°; O3-C4-C6-O7 174°; C4-C6-O7-C8 -83°; C6-O7-C8-C9 12°	1.29
4	C1-C2-O3-C4 82°; C2-O3-C4-N5 1°; O3-C4-C6-O7 -179°; C4-C6-O7-C8 -179°; C6-O7-C8-C9 0°	1.56

CCOC(=N)CP(C)C

conformer	shape	ΔE (kJ/mol)
1	C1-C2-O3-C4 178°; C2-O3-C4-N5 2°; O3-C4-C6-P7 89°; C4-C6-P7-C8 56°	0.00
2	C1-C2-O3-C4 -83°; C2-O3-C4-N5 0°; O3-C4-C6-P7 -90°; C4-C6-P7-C8 -53°	1.79
3	C1-C2-O3-C4 179°; C2-O3-C4-N5 1°; O3-C4-C6-P7 -150°; C4-C6-P7-C8 177°	4.11
4	C1-C2-O3-C4 178°; C2-O3-C4-N5 -2°; O3-C4-C6-P7 -83°; C4-C6-P7-C8 -75°	4.23
5	C1-C2-O3-C4 -82°; C2-O3-C4-N5 -3°; O3-C4-C6-P7 -77°; C4-C6-P7-C8 -171°	5.69

CCOC(=N)C[SiH3]

conformer	shape	ΔE (kJ/mol)
1	C1-C2-O3-C4 180°; C2-O3-C4-N5 -1°; O3-C4-C6-Si7 -80°	0.00
2	C1-C2-O3-C4 -82°; C2-O3-C4-N5 -1°; O3-C4-C6-Si7 -83°	1.46
3	C1-C2-O3-C4 -179°; C2-O3-C4-N5 -1°; O3-C4-C6-Si7 -78°	8.70
4	C1-C2-O3-C4 180°; C2-O3-C4-N5 -1°; O3-C4-C6-Si7 -82°	8.75
5	C1-C2-O3-C4 -79°; C2-O3-C4-N5 -4°; O3-C4-C6-Si7 -83°	12.40

18
CCOC(=N)C[SiH3] conformer 1, 0.00 kJ/mol
C -0.656 1.221 2.557
C -0.127 -0.014 1.874
O 0.205 0.359 0.529
C 0.700 -0.622 -0.247
N 0.865 -1.797 0.208
C 0.950 -0.117 -1.634
Si -0.630 -0.041 -2.655
H -0.909 0.990 3.591
H 0.091 2.012 2.553
H -1.550 1.588 2.056
H -0.864 -0.816 1.843
H 0.764 -0.406 2.361
H 1.240 -2.399 -0.517
H 1.375 0.886 -1.584
H 1.664 -0.767 -2.140
H -0.303 0.453 -4.006
H -1.209 -1.394 -2.763
H -1.608 0.864 -2.026

18
CCOC(=N)C[SiH3] conformer 2, 1.46 kJ/mol
C -0.877 1.328 1.893
C -0.269 -0.048 2.042
O 0.514 -0.400 0.891
C -0.156 -0.890 -0.168
N -1.417 -1.051 -0.142
C 0.783 -1.144 -1.307
Si 1.126 0.426 -2.286
H -1.418 1.590 2.802
H -0.100 2.073 1.729
H -1.574 1.347 1.060
H -1.037 -0.804 2.191
H 0.439 -0.078 2.866
H -1.734 -1.436 -1.025
H 1.728 -1.527 -0.920
H 0.357 -1.891 -1.976
H 2.049 0.116 -3.395
H -0.142 0.939 -2.840
H 1.730 1.451 -1.416

18
CCOC(=N)C[SiH3] conformer 3, 8.70 kJ/mol
C -1.792 1.587 -1.475
C -1.103 0.247 -1.395
O -0.590 0.109 -0.073
C 0.090 -1.033 0.211
N 0.317 -2.016 -0.560
C 0.612 -0.990 1.608
Si 2.146 0.086 1.761
H -2.622 1.634 -0.774
H -1.093 2.386 -1.240
H -2.175 1.745 -2.481
H -1.802 -0.567 -1.601
H -0.281 0.186 -2.112
H -0.076 -1.883 -1.486
H -0.154 -0.595 2.275
H 0.862 -2.004 1.913
H 3.199 -0.410 0.856
H 2.631 0.030 3.154
H 1.831 1.486 1.418

18
CCOC(=N)C[SiH3] conformer 4, 8.75 kJ/mol
C 0.472 -2.040 1.912
C -0.493 -0.987 1.429
O -0.080 -0.600 0.122
C -0.825 0.344 -0.512
N -1.866 0.930 -0.084
C -0.226 0.670 -1.838
Si 1.185 1.905 -1.692
H 1.481 -1.639 1.962
H 0.470 -2.892 1.236
H 0.183 -2.382 2.904
H -1.512 -1.378 1.388
H -0.485 -0.113 2.086
H -2.133 0.621 0.846
H -0.998 1.101 -2.472
H 0.154 -0.239 -2.304
H 1.759 2.140 -3.032
H 0.678 3.178 -1.149
H 2.238 1.381 -0.803